Electron affinities of radicals, computed (isolated molecules, 298.15 K, from a machine-learned potential, ±2 kJ/mol)

radical: anion | electron affinity (kJ/mol)
[CH2]C(=O)NCC(F)F: [CH2-]C(=O)NCC(F)F | 182
CC(=O)[N]CC(F)F: CC(=O)[N-]CC(F)F | 298
CCN=CC[NH]: CCN=CC[NH-] | 99
C=CC[CH]C(=O)Cl: C=CC[CH-]C(=O)Cl | 245
C=CCOC(=O)[N]CO: C=CCOC(=O)[N-]CO | 294
C=CCOC(=O)NC[O]: C=CCOC(=O)NC[O-] | 241
[CH2]S(=O)(=O)CNCCl: [CH2-]S(=O)(=O)CNCCl | 245
CS(=O)(=O)[CH]NCCl: CS(=O)(=O)[CH-]NCCl | 185
[NH]C(=O)CC#CCC=O: [NH-]C(=O)CC#CCC=O | 309
NC(=O)[CH]C#CCC=O: NC(=O)[CH-]C#CCC=O | 198
NC(=O)CC#C[CH]C=O: NC(=O)CC#C[CH-]C=O | 252
[C]#CN(NC)C1(F)CC1: [C-]#CN(NC)C1(F)CC1 | 235
C#CN([N]C)C1(F)CC1: C#CN([N-]C)C1(F)CC1 | 78